Geometry, computed (isolated molecules, Å, at the energy minimum)

CN(C#N)c1nc(O)c(F)n1/C=C/c1cccnn1, C11H9FN6O

Rotational constants (GHz): 0.626, 0.220, 0.171

28
CN(C#N)c1nc(O)c(F)n1/C=C/c1cccnn1
N -0.768 3.218 -2.551
C 0.480 1.309 -2.180
N 0.498 -0.889 0.875
N -1.543 -0.669 2.154
N 0.309 -2.055 2.770
C 1.538 -2.309 2.212
H 1.630 -0.433 -1.546
N -0.394 2.229 -1.752
H 1.751 0.598 -3.771
F 2.657 -1.556 0.178
C -0.259 3.296 -3.780
H -1.319 -0.303 4.188
C 1.666 -1.628 1.051
H -0.611 4.132 -4.366
C -0.272 -1.218 1.955
C 1.045 1.354 -3.459
C 0.835 0.235 -1.250
C -2.444 -0.832 1.167
O 2.434 -3.133 2.787
H -0.619 0.738 0.186
C 0.662 2.384 -4.286
N -3.224 -0.928 0.313
C 0.194 0.082 -0.087
H -2.272 -1.753 3.825
H 1.053 2.489 -5.288
H -2.975 -0.135 3.560
C -2.066 -0.727 3.526
H 2.014 -3.497 3.570

CN(C#N)c1nc(O)c(F)n1/C=C\c1cccnn1, C11H9FN6O

Rotational constants (GHz): 0.666, 0.290, 0.279

28
CN(C#N)c1nc(O)c(F)n1/C=C\c1cccnn1
C 1.458 1.101 0.012
H 4.420 0.182 -1.315
H -1.512 2.913 0.169
C 0.418 2.132 -0.064
H 0.746 3.103 -0.410
H -3.882 -1.919 2.384
C -2.540 0.823 1.584
C -0.575 -0.080 -2.043
H 2.681 2.002 -1.519
F -2.850 1.934 2.232
C -2.940 -0.461 1.704
N -0.391 0.565 -2.993
C 2.583 1.188 -0.814
N -2.310 -1.229 0.756
N -0.709 -0.823 -0.945
O -3.827 -0.979 2.576
H -1.208 -2.862 -1.186
N 2.205 -0.846 1.005
H 3.980 -1.625 0.376
C -0.887 2.034 0.213
H 0.100 -2.506 -0.034
C -0.338 -2.239 -0.992
N -1.594 0.870 0.562
C 3.528 0.195 -0.706
C 3.287 -0.809 0.229
H 0.396 -2.362 -1.783
N 1.289 0.111 0.896
C -1.527 -0.413 0.104

CN(/C(=C/Cl)NC(=O)n1nnnc1C(=O)OC=O)c1ccncc1, C12H10ClN7O4

Rotational constants (GHz): 0.282, 0.223, 0.154

34
CN(/C(=C/Cl)NC(=O)n1nnnc1C(=O)OC=O)c1ccncc1
C 1.262 1.788 -1.348
N -1.572 -2.662 1.705
C 1.892 1.177 -2.422
N -0.427 -1.953 1.583
C -0.680 0.520 -1.910
Cl -4.325 1.016 1.459
C -0.360 -0.558 1.293
N 1.327 0.264 -3.218
N -0.753 2.008 0.005
C 0.052 -0.034 -2.948
C -3.029 1.815 0.665
N -1.229 -3.885 1.867
H 0.287 3.801 0.276
O 0.716 -0.016 1.311
H -2.369 -0.656 1.116
H -3.248 2.780 0.243
N -1.572 -0.041 1.008
H 2.922 1.428 -2.645
C -0.063 1.448 -1.065
O 0.759 -2.434 -0.937
O 2.607 -2.138 0.377
C 1.896 -2.110 -0.798
C -1.807 1.277 0.569
N 0.132 -4.024 1.844
O 2.745 -2.509 2.554
C 2.053 -2.470 1.589
C 0.601 -2.819 1.654
H 1.811 2.489 -0.740
H -0.412 -0.768 -3.594
H 0.779 2.494 1.384
C -0.064 2.960 0.869
H 2.554 -1.741 -1.586
H -0.775 3.327 1.603
H -1.709 0.227 -1.762

CN(/C(=C\Cl)NC(=O)n1nnnc1C(=O)OC=O)c1ccncc1, C12H10ClN7O4

Rotational constants (GHz): 0.331, 0.132, 0.107

34
CN(/C(=C\Cl)NC(=O)n1nnnc1C(=O)OC=O)c1ccncc1
C -1.834 3.082 -0.990
N -3.106 2.631 0.656
O -0.190 4.453 -1.920
N -1.256 2.126 -0.234
C -0.026 1.429 -0.472
N -2.981 3.412 -0.459
O -1.674 3.459 -3.327
O 0.594 1.658 -1.480
C 0.122 -2.385 0.984
C -1.198 -4.340 1.409
Cl 3.676 -1.353 -0.248
N 0.267 0.577 0.527
H -0.415 0.484 1.266
H 1.440 -1.773 3.405
C 2.452 -0.157 -0.173
H 0.504 4.157 -3.853
C -0.531 -2.312 -0.251
C 1.987 -1.737 2.462
C 1.333 -0.355 0.532
N 1.083 -1.453 1.357
H -1.995 -3.218 -1.515
H 2.641 0.744 -0.729
H -0.282 -1.550 -0.976
C -0.226 -3.443 1.829
N -2.092 1.860 0.796
H 2.723 -0.942 2.518
C -1.488 -3.266 -0.560
O 1.579 5.514 -2.774
C -1.243 3.658 -2.234
H -1.476 -5.161 2.058
H 0.240 -3.576 2.792
H 2.505 -2.685 2.312
C 0.706 4.735 -2.950
N -1.840 -4.275 0.242